Tautomers (computed, isolated molecules, 298.15 K, ±0.4 kcal/mol)

tautomer A	tautomer B	ΔH (A to B) (kcal/mol)	ΔG (A to B) (kcal/mol)
C=CC=CC(O)=CCO	C=CC=CC(=O)CCO	-9.2	-9.0
O=c1ccc(S)c[nH]1	Oc1ccc(S)cn1	-0.8	-0.9
OC1=NCC(=S)C=C1	Oc1ccc(S)cn1	-21.8	-22.0
O=C1C=CC(=S)CN1	Oc1ccc(S)cn1	-14.2	-14.0
CC(CF)=C(O)O	CC(CF)C(=O)O	-23.2	-22.9
C=C(O)CC1C2C(C)C12	CC(=O)CC1C2C(C)C12	-10.9	-11.6
CC(O)=CC1C2C(C)C12	CC(=O)CC1C2C(C)C12	-7.2	-8.2
CSc1cccc(=O)[nH]1	CSc1cccc(O)n1	-3.9	-3.5
NC(F)=C(O)OCCl	NC(F)C(=O)OCCl	-26.3	-26.4
N=C(F)C(O)OCCl	NC(F)C(=O)OCCl	-15.6	-15.6
CCC(O)=C(O)OCO	CCC(O)C(=O)OCO	-26.7	-26.3
CC=C(O)C(O)OCO	CCC(O)C(=O)OCO	-24.7	-24.1
CCC(=O)C(O)OCO	CCC(O)C(=O)OCO	-13.7	-12.9